**Conformers, calculated (isolated molecules, atoms numbered as in the SMILES, hydrogens last, machine-learned potential, ±0.4 kJ/mol)**

CC(C)/C=C/C=N/c1cccs1

conformer: shape, ΔE (kJ/mol)
1: C1-C2-C4-C5 119°; C4-C5-C6-N7 180°; C6-N7-C8-C9 33°, 0.00
2: C1-C2-C4-C5 123°; C4-C5-C6-N7 180°; C6-N7-C8-C9 33°, 0.78
3: C1-C2-C4-C5 118°; C4-C5-C6-N7 7°; C6-N7-C8-C9 34°, 11.08

CC(C)/C=C/C=N\c1cccs1

1: C1-C2-C4-C5 1°; C4-C5-C6-N7 174°; C6-N7-C8-C9 164°, 0.00
2: C1-C2-C4-C5 119°; C4-C5-C6-N7 -180°; C6-N7-C8-C9 89°, 2.74
3: C1-C2-C4-C5 3°; C4-C5-C6-N7 -179°; C6-N7-C8-C9 86°, 2.88
4: C1-C2-C4-C5 -121°; C4-C5-C6-N7 29°; C6-N7-C8-C9 71°, 18.20
5: C1-C2-C4-C5 121°; C4-C5-C6-N7 34°; C6-N7-C8-C9 67°, 19.41

CC(C)/C=C\C=N/c1cccs1

1: C1-C2-C4-C5 120°; C4-C5-C6-N7 170°; C6-N7-C8-C9 -46°, 0.00
2: C1-C2-C4-C5 111°; C4-C5-C6-N7 167°; C6-N7-C8-C9 160°, 0.68
3: C1-C2-C4-C5 118°; C4-C5-C6-N7 60°; C6-N7-C8-C9 50°, 9.84

CC(C)/C=C\C=N\c1cccs1

1: C1-C2-C4-C5 114°; C4-C5-C6-N7 -179°; C6-N7-C8-C9 -179°, 0.00
2: C1-C2-C4-C5 113°; C4-C5-C6-N7 179°; C6-N7-C8-C9 32°, 7.36
3: C1-C2-C4-C5 106°; C4-C5-C6-N7 -178°; C6-N7-C8-C9 31°, 7.76
4: C1-C2-C4-C5 107°; C4-C5-C6-N7 5°; C6-N7-C8-C9 37°, 18.33
5: C1-C2-C4-C5 63°; C4-C5-C6-N7 -180°; C6-N7-C8-C9 31°, 19.91